## Acidities, calculated (isolated molecules, 298.15 K, from a machine-learned potential, ±0.019 eV)

### NCC1C=CC1

ion formed: atom; deprotonation enthalpy (eV)
[NH-]CC1C=CC1: N; 17.149

### O=CC1=CC(S)C1

O=CC1=CC([S-])C1: S; 14.842